Electron affinities of radicals, computed (gas phase, 298.15 K, machine-learned potential, ±1.9 kJ/mol)

radical	anion	electron affinity (kJ/mol)
O=C(O)[C]1CCNN1	O=C(O)[C-]1CCNN1	123.1
CC[N]C(=O)CC=O	CC[N-]C(=O)CC=O	300.7
CCNC(=O)[CH]C=O	CCNC(=O)[CH-]C=O	274.3
[O]c1ccnc(O)n1	[O-]c1ccnc(O)n1	339.7
[O]c1nccc(O)n1	[O-]c1nccc(O)n1	320.3
CCCCC[CH]C(C)=O	CCCCC[CH-]C(C)=O	167.5
[CH2]C(=O)CCCCCC	[CH2-]C(=O)CCCCCC	185.6
CCN=C[CH]C=O	CCN=C[CH-]C=O	224.3
CC([O])COO	CC([O-])COO	280.7
CC(O)CO[O]	CC(O)CO[O-]	193.8
O=S1(=O)[CH]CC=C1O	O=S1(=O)[CH-]CC=C1O	192.7
[O]C1=CCCS1(=O)=O	O=S1(=O)CCC=C1[O-]	283.0
[NH]CCN=CCBr	[NH-]CCN=CCBr	112.5
CC#C[CH]C#N	CC#C[CH-]C#N	173.9
[O]C(=O)CC(=O)B(O)O	O=C([O-])CC(=O)B(O)O	433.8
O=C(O)[CH]C(=O)B(O)O	O=C(O)[CH-]C(=O)B(O)O	347.9
[O]B(O)C(=O)CC(=O)O	O=C(O)CC(=O)B([O-])O	335.7